# Computed reaction energies (isolated molecules, 298.15 K, machine-learned potential, ±0.03 eV)

reaction: heat of reaction (eV) | Gibbs energy of reaction (eV)
- CCOc1cnncc1C(F)F + O[N+](=O)[O-] → CCOc1c(C(F)F)cnnc1[N+](=O)[O-] + O: -0.846 | -0.780
- CCOc1cnncc1C(F)F + ClCl → CCOc1c(C(F)F)cnnc1Cl + Cl: -1.111 | -1.088